## Electron affinities of radicals (computed, isolated molecules, 298.15 K, machine-learned potential, ±3 kJ/mol)

radical	anion	electron affinity (kJ/mol)
COC([O])(CCC(C)=O)c1ccncc1	COC([O-])(CCC(C)=O)c1ccncc1	318.8
COC(O)(C[CH]C(C)=O)c1ccncc1	COC(O)(C[CH-]C(C)=O)c1ccncc1	253.8
[CH2]C(=O)CCC(O)(OC)c1ccncc1	[CH2-]C(=O)CCC(O)(OC)c1ccncc1	265.5
COC([O])(CCCO)N(C)C	COC([O-])(CCCO)N(C)C	299.9